# Conformers, calculated (gas phase, atoms numbered as in the SMILES, hydrogens last, machine-learned potential, ±0.004 eV)

## COC(=O)CNCS

| conformer | shape | ΔE (eV) |
| --- | --- | --- |
| 1 | C1-O2-C3-O4 1°; O2-C3-C5-N6 -159°; C3-C5-N6-C7 -166°; C5-N6-C7-S8 63°; N6-C7-S8-H17 -83° | 0.000 |
| 2 | C1-O2-C3-O4 -1°; O2-C3-C5-N6 171°; C3-C5-N6-C7 -70°; C5-N6-C7-S8 -72°; N6-C7-S8-H17 -59° | 0.014 |
| 3 | C1-O2-C3-O4 1°; O2-C3-C5-N6 -169°; C3-C5-N6-C7 69°; C5-N6-C7-S8 -176°; N6-C7-S8-H17 -60° | 0.031 |
| 4 | C1-O2-C3-O4 1°; O2-C3-C5-N6 -161°; C3-C5-N6-C7 -160°; C5-N6-C7-S8 -71°; N6-C7-S8-H17 -60° | 0.059 |
| 5 | C1-O2-C3-O4 1°; O2-C3-C5-N6 -158°; C3-C5-N6-C7 -164°; C5-N6-C7-S8 175°; N6-C7-S8-H17 60° | 0.079 |

## CC(C)(C)C[C@H](N)CCN

| conformer | shape | ΔE (eV) |
| --- | --- | --- |
| 1 | C1-C2-C5-C6 -46°; C2-C5-C6-N7 -65°; C5-C6-N7-H23 71°; C5-C6-C8-C9 -168°; C6-C8-C9-N10 -70°; hydrogen bond N7-H···N10 2.15 Å | 0.000 |
| 2 | C1-C2-C5-C6 55°; C2-C5-C6-N7 -93°; C5-C6-N7-H23 179°; C5-C6-C8-C9 -68°; C6-C8-C9-N10 -61° | 0.015 |
| 3 | C1-C2-C5-C6 79°; C2-C5-C6-N7 -61°; C5-C6-N7-H23 -177°; C5-C6-C8-C9 -62°; C6-C8-C9-N10 -58° | 0.028 |
| 4 | C1-C2-C5-C6 -55°; C2-C5-C6-N7 -134°; C5-C6-N7-H23 -53°; C5-C6-C8-C9 -165°; C6-C8-C9-N10 -67°; hydrogen bond N7-H···N10 2.24 Å | 0.028 |
| 5 | C1-C2-C5-C6 -55°; C2-C5-C6-N7 -139°; C5-C6-N7-H23 57°; C5-C6-C8-C9 -166°; C6-C8-C9-N10 -73°; hydrogen bond N10-H···N7 2.28 Å | 0.041 |